# Bond dissociation enthalpies of N#CC1NC(N)CC1C#CCN (computed, isolated molecules, 298.15 K, ±2 kJ/mol)

bond: radicals formed, bond dissociation enthalpy (kJ/mol)
- C-C: N#CC1[CH]CC(N)N1 + [C]#CCN, 511.7
- C-C: [C]#CC1CC(N)NC1C#N + [CH2]N, 496.7
- C-C: [C]#N + NCC#CC1[CH]NC(N)C1, 469.0
- N-H: N#CC1NC([NH])CC1C#CCN + [H] (hydrogen atom), 428.1
- N-H: N#CC1NC(N)CC1C#CC[NH] + [H] (hydrogen atom), 427.5
- C-H: N#CC1NC(N)[CH]C1C#CCN + [H] (hydrogen atom), 422.2
- N-H: N#CC1[N]C(N)CC1C#CCN + [H] (hydrogen atom), 405.9
- C-H: N#CC1N[C](N)CC1C#CCN + [H] (hydrogen atom), 387.1
- C-H: N#CC1NC(N)C[C]1C#CCN + [H] (hydrogen atom), 363.3
- C-N: N#CC1N[CH]CC1C#CCN + [NH2] (amino radical), 350.2
- C-H: N#CC1NC(N)CC1C#C[CH]N + [H] (hydrogen atom), 348.6
- C-H: N#C[C]1NC(N)CC1C#CCN + [H] (hydrogen atom), 345.2
- C-N: [CH2]C#CC1CC(N)NC1C#N + [NH2] (amino radical), 314.4